## Enthalpies of homolysis, calculated (gas phase, 298.15 K, from a machine-learned potential, ±0.5 kcal/mol)

### CC(=O)ONCBr

| bond | radicals formed | enthalpy of homolysis (kcal/mol) |
| --- | --- | --- |
| N-O | CC([O])=O + [NH]CBr | 58.3 |
| C-Br | [CH2]NOC(C)=O + bromine atom ([Br]) | 68.7 |
| C-O | acetyl radical (C[C]=O) + [O]NCBr | 72.0 |
| C-N | CC(=O)O[NH] + [CH2]Br | 76.8 |
| N-H | CC(=O)O[N]CBr + hydrogen atom ([H]) | 90.7 |
| C-C | methyl radical ([CH3]) + O=[C]ONCBr | 96.1 |
| C-H | CC(=O)ON[CH]Br + hydrogen atom ([H]) | 97.9 |
| C-H | [CH2]C(=O)ONCBr + hydrogen atom ([H]) | 98.8 |

### CC(=O)ONCC(C)C

| bond | radicals formed | enthalpy of homolysis (kcal/mol) |
| --- | --- | --- |
| N-O | CC([O])=O + CC(C)C[NH] | 56.6 |
| C-O | acetyl radical (C[C]=O) + CC(C)CN[O] | 68.8 |
| C-N | CC(=O)O[NH] + [CH2]C(C)C | 75.7 |
| C-C | [CH2]NOC(C)=O + isopropyl radical (C[CH]C) | 84.5 |
| N-H | CC(=O)O[N]CC(C)C + hydrogen atom ([H]) | 87.4 |
| C-C | C[CH]CNOC(C)=O + methyl radical ([CH3]) | 88.8 |
| C-C | methyl radical ([CH3]) + CC(C)CNO[C]=O | 94.2 |
| C-H | CC(=O)ON[CH]C(C)C + hydrogen atom ([H]) | 95.5 |
| C-H | C[C](C)CNOC(C)=O + hydrogen atom ([H]) | 96.4 |
| C-H | [CH2]C(=O)ONCC(C)C + hydrogen atom ([H]) | 98.6 |
| C-H | [CH2]C(C)CNOC(C)=O + hydrogen atom ([H]) | 101.8 |

### CC(=O)ONCC(N)=O

| bond | radicals formed | enthalpy of homolysis (kcal/mol) |
| --- | --- | --- |
| N-O | CC([O])=O + [NH]CC(N)=O | 55.8 |
| C-O | acetyl radical (C[C]=O) + NC(=O)CN[O] | 69.6 |
| C-N | CC(=O)O[NH] + [CH2]C(N)=O | 73.0 |
| C-C | [CH2]NOC(C)=O + N[C]=O | 84.5 |
| N-H | CC(=O)O[N]CC(N)=O + hydrogen atom ([H]) | 89.6 |
| C-H | CC(=O)ON[CH]C(N)=O + hydrogen atom ([H]) | 92.4 |
| C-C | methyl radical ([CH3]) + NC(=O)CNO[C]=O | 94.6 |
| C-H | [CH2]C(=O)ONCC(N)=O + hydrogen atom ([H]) | 98.8 |
| C-N | CC(=O)ONC[C]=O + amino radical ([NH2]) | 100.9 |
| N-H | CC(=O)ONCC([NH])=O + hydrogen atom ([H]) | 114.8 |